## Geometry (calculated, isolated molecules, Å, at the energy minimum)

33
C12H15N5O
H -2.26 2.61 -0.42
H 1.47 -2.31 0.82
H -2.67 0.22 -0.50
N -1.71 1.98 0.14
C 4.69 -1.41 -2.07
H -1.89 -1.97 0.42
C -0.83 -1.38 -1.26
C -1.03 -0.15 0.75
H 0.10 0.58 -1.70
H 0.12 -1.81 -1.57
H -3.46 1.81 1.37
H 2.10 1.75 -0.37
C 1.56 -0.22 0.31
C 1.97 -1.55 0.24
N -1.00 -1.52 0.23
N 3.33 0.32 -1.20
C 2.31 0.69 -0.42
C -1.64 0.63 -0.40
N 2.99 -1.95 -0.52
N 5.56 -1.75 -2.76
H -0.05 2.07 0.94
C -0.90 0.14 -1.61
C 0.41 0.22 1.20
H -2.87 -0.37 1.87
H -2.03 2.46 2.19
H -1.42 0.30 -2.55
H -1.63 -1.92 -1.76
O 0.55 1.59 1.53
C 3.60 -0.99 -1.21
H -1.54 0.24 2.86
H 0.54 -0.34 2.13
C -1.99 0.27 1.87
C -2.38 1.73 1.46

Structure: N#Cc1ncc([C@@H](O)[C@@]23CCN[C@H]2CCN3)cn1

33
C12H15N5O
H 2.41 -1.06 -0.79
C 3.46 -0.59 2.23
C -0.48 0.42 -0.53
H -0.07 -1.70 -0.54
C 2.37 -0.90 0.28
N 0.48 0.50 -1.62
H -0.05 0.20 -3.66
H -1.73 -1.65 -1.95
C 4.72 -0.44 2.92
H 0.30 -0.62 2.91
C -2.27 1.47 0.71
N 3.53 -0.79 0.91
H 0.55 1.46 -1.94
C -0.12 -0.33 -2.71
C 1.14 -0.82 0.94
H -2.27 -0.53 -3.20
H 0.44 -1.26 -2.82
C 1.21 -0.65 2.32
H -0.16 1.49 1.36
H -2.01 -0.99 0.78
C -1.61 -0.64 -2.34
C -1.81 0.41 -1.27
N 5.73 -0.32 3.47
C -0.17 -0.91 0.22
N -2.78 0.38 -0.19
N 2.37 -0.53 2.98
O -1.16 -1.27 1.16
C -0.73 1.56 0.44
H -0.49 2.51 -0.03
H -3.72 0.58 -0.49
H -2.48 1.21 1.75
H -1.85 1.38 -1.79
H -2.75 2.42 0.49

Structure: N#Cc1ncc([C@@H](O)[C@]23CCN[C@@H]2CCN3)cn1

33
C12H15N5O
C -1.02 0.54 1.40
H -0.16 -1.94 3.08
C -0.46 0.50 -1.64
H -1.80 1.11 0.89
H -2.09 -0.63 -0.90
H 1.52 -0.62 -0.09
C 1.23 -2.14 1.44
N 1.23 1.50 -3.01
C -0.09 -2.47 2.13
C -1.15 1.71 -1.72
C 0.74 0.45 -2.36
C 1.03 3.77 -3.64
H -1.41 0.23 2.37
O -0.53 -1.85 -1.51
H 2.09 -2.14 2.11
H -0.73 -2.55 -0.86
H 1.27 -0.04 2.72
H -1.99 -1.91 1.52
N -0.69 2.78 -2.36
C 0.98 -0.76 0.84
H -0.23 -3.53 2.32
H 1.42 -2.87 0.65
C 0.28 1.33 1.60
N 1.32 0.32 1.77
H 0.51 1.92 0.71
C -0.57 -0.70 0.61
H 1.30 -0.47 -2.41
N 1.45 4.69 -4.19
C -0.99 -0.68 -0.87
H -2.13 1.82 -1.25
C 0.49 2.61 -2.96
H 0.25 2.01 2.45
N -1.06 -1.99 1.14

Structure: N#Cc1ncc([C@@H](O)[C@]23CCN[C@H]2CCN3)cn1

23
C10H6N6O
C 0.57 -1.09 2.24
C -1.70 1.11 -1.88
C -0.75 1.85 -1.20
H 0.57 3.53 -1.36
C 0.82 -1.63 -0.09
H -2.21 0.28 -1.41
C -0.16 2.92 -1.86
C -1.40 2.44 -3.69
C -0.00 0.41 0.51
H -0.23 0.90 2.60
O -0.45 1.64 0.13
N 1.13 -2.57 3.89
N -0.48 3.22 -3.12
N 0.67 -1.40 3.58
C 0.95 -2.01 1.26
H -1.66 2.67 -4.71
N 0.36 -0.45 -0.45
C 0.07 0.17 1.86
N -2.03 1.40 -3.14
H 1.11 -2.32 -0.87
H 1.87 -4.39 3.24
C 1.50 -3.44 2.89
N 1.43 -3.23 1.60

Structure: c1ncc(Oc2cc3nncnc3cn2)cn1

23
C9H10O3S
H -0.84 3.02 2.10
H -2.34 3.87 0.32
C -1.85 2.30 -1.05
C -1.10 1.14 -1.26
C -0.92 2.49 1.15
O -0.02 -1.85 1.78
C 0.51 -0.62 -0.52
H 0.48 0.98 1.73
H -2.49 2.67 -1.84
H 0.30 -4.24 0.18
O 2.81 -0.23 -0.94
H 1.71 -3.16 -0.01
O 2.29 -0.76 1.15
C -0.17 1.34 0.95
H 1.50 -1.12 1.62
H 0.47 -0.86 -1.58
C 0.67 -3.33 -0.29
H 0.55 -3.39 -1.37
S -0.36 -1.99 0.33
C -0.26 0.66 -0.26
H -1.17 0.62 -2.21
C 1.98 -0.52 -0.13
C -1.76 2.97 0.16

Structure: C[S@@](=O)[C@H](C(=O)O)c1ccccc1

23
C11H8N2O2
C -3.83 -0.82 0.36
C 2.26 0.95 -1.85
H -5.14 -0.38 2.01
C -1.94 0.11 2.07
H 2.11 -0.80 1.04
H 1.63 1.44 -2.58
H -4.61 -1.17 -0.29
N -3.20 0.08 2.49
C 3.89 -0.25 -0.04
C -2.51 -0.79 -0.08
C 1.68 0.32 -0.75
H 4.57 -0.73 0.66
C 3.64 0.94 -1.97
H -1.18 0.48 2.76
O -0.54 0.87 -1.40
C 0.20 0.35 -0.61
H 4.12 1.43 -2.81
O -0.20 -0.29 0.52
C 2.52 -0.30 0.18
C -4.12 -0.37 1.64
C -1.56 -0.31 0.80
H -2.23 -1.12 -1.07
N 4.45 0.35 -1.09

Structure: O=C(Oc1cccnc1)c1ccncc1